## Computed bond dissociation enthalpy by substituent (gas phase, 298.15 K, machine-learned potential, ±2 kJ/mol)

substituent: molecule | product | bond dissociation enthalpy (kJ/mol)
- dimethylamino: CN(C)C(N)C(=O)OCCl | CN(C)[C](N)C(=O)OCCl + [H] | 327.2
- amino: NC(N)C(=O)OCCl | N[C](N)C(=O)OCCl + [H] | 307.4
- aminomethyl: NCC(N)C(=O)OCCl | NC[C](N)C(=O)OCCl + [H] | 333.2
- hydroxymethyl: NC(CO)C(=O)OCCl | N[C](CO)C(=O)OCCl + [H] | 338.2
- phenyl: NC(C(=O)OCCl)c1ccccc1 | N[C](C(=O)OCCl)c1ccccc1 + [H] | 307.3
- formyl: NC(C=O)C(=O)OCCl | N[C](C=O)C(=O)OCCl + [H] | 285.6
- acetoxy: CC(=O)OC(N)C(=O)OCCl | CC(=O)O[C](N)C(=O)OCCl + [H] | 354.5
- methylsulfonyl: CS(=O)(=O)C(N)C(=O)OCCl | CS(=O)(=O)[C](N)C(=O)OCCl + [H] | 333.3
- ethyl: CCC(N)C(=O)OCCl | CC[C](N)C(=O)OCCl + [H] | 335.6
- carboxy: NC(C(=O)O)C(=O)OCCl | N[C](C(=O)O)C(=O)OCCl + [H] | 291.6
- methylthio: CSC(N)C(=O)OCCl | CS[C](N)C(=O)OCCl + [H] | 333.9
- benzyl: NC(Cc1ccccc1)C(=O)OCCl | N[C](Cc1ccccc1)C(=O)OCCl + [H] | 333.7
- bromo: NC(Br)C(=O)OCCl | N[C](Br)C(=O)OCCl + [H] | 364.0
- isopropyl: CC(C)C(N)C(=O)OCCl | CC(C)[C](N)C(=O)OCCl + [H] | 336.3
- mercapto: NC(S)C(=O)OCCl | N[C](S)C(=O)OCCl + [H] | 327.1
- cyano: N#CC(N)C(=O)OCCl | N#C[C](N)C(=O)OCCl + [H] | 304.3
- hydroxy: NC(O)C(=O)OCCl | N[C](O)C(=O)OCCl + [H] | 320.4
- acetyl: CC(=O)C(N)C(=O)OCCl | CC(=O)[C](N)C(=O)OCCl + [H] | 296.2
- H: NCC(=O)OCCl | N[CH]C(=O)OCCl + [H] | 333.3
- tert-butyl: CC(C)(C)C(N)C(=O)OCCl | CC(C)(C)[C](N)C(=O)OCCl + [H] | 335.4
- fluoro: NC(F)C(=O)OCCl | N[C](F)C(=O)OCCl + [H] | 363.0
- trifluoromethyl: NC(C(=O)OCCl)C(F)(F)F | N[C](C(=O)OCCl)C(F)(F)F + [H] | 347.4
- vinyl: C=CC(N)C(=O)OCCl | C=C[C](N)C(=O)OCCl + [H] | 290.0
- methyl: CC(N)C(=O)OCCl | C[C](N)C(=O)OCCl + [H] | 336.1
- ethynyl: C#CC(N)C(=O)OCCl | C#C[C](N)C(=O)OCCl + [H] | 295.9
- nitro: NC(C(=O)OCCl)[N+](=O)[O-] | N[C](C(=O)OCCl)[N+](=O)[O-] + [H] | 338.7
- methoxycarbonyl: COC(=O)C(N)C(=O)OCCl | COC(=O)[C](N)C(=O)OCCl + [H] | 308.8
- methoxy: COC(N)C(=O)OCCl | CO[C](N)C(=O)OCCl + [H] | 345.0
- carbamoyl: NC(=O)C(N)C(=O)OCCl | N[C](C(N)=O)C(=O)OCCl + [H] | 295.8
- acetamido: CC(=O)NC(N)C(=O)OCCl | CC(=O)N[C](N)C(=O)OCCl + [H] | 339.5
- cyclopropyl: NC(C(=O)OCCl)C1CC1 | N[C](C(=O)OCCl)C1CC1 + [H] | 328.6
- chloro: NC(Cl)C(=O)OCCl | N[C](Cl)C(=O)OCCl + [H] | 351.0

- allyl: C=CCCOC(=S)Cc1ccc(C(F)(F)F)cc1 | C=CCCO[C]=S + [CH2]c1ccc(C(F)(F)F)cc1 | 328.1
- aminomethyl: NCCOC(=S)Cc1ccc(C(F)(F)F)cc1 | NCCO[C]=S + [CH2]c1ccc(C(F)(F)F)cc1 | 323.7
- H: COC(=S)Cc1ccc(C(F)(F)F)cc1 | CO[C]=S + [CH2]c1ccc(C(F)(F)F)cc1 | 324.0
- carboxy: O=C(O)COC(=S)Cc1ccc(C(F)(F)F)cc1 | O=C(O)CO[C]=S + [CH2]c1ccc(C(F)(F)F)cc1 | 329.3
- silyl: FC(F)(F)c1ccc(CC(=S)OC[SiH3])cc1 | [CH2]c1ccc(C(F)(F)F)cc1 + [SiH3]CO[C]=S | 324.5
- methylsulfinyl: CS(=O)COC(=S)Cc1ccc(C(F)(F)F)cc1 | CS(=O)CO[C]=S + [CH2]c1ccc(C(F)(F)F)cc1 | 332.2
- oxiranyl: FC(F)(F)c1ccc(CC(=S)OCC2CO2)cc1 | [CH2]c1ccc(C(F)(F)F)cc1 + S=[C]OCC1CO1 | 325.4

- acetamido: CC(=O)NCC#CCC(C)C | [C]#CCNC(C)=O + [CH2]C(C)C | 527.6
- carbamoyl: CC(C)CC#CCC(N)=O | [CH2]C(C)C + [C]#CCC(N)=O | 527.8
- hydroxy: CC(C)CC#CCO | [CH2]C(C)C + [C]#CCO | 525.6
- aminomethyl: CC(C)CC#CCCN | [CH2]C(C)C + [C]#CCCN | 522.7
- mercapto: CC(C)CC#CCS | [CH2]C(C)C + [C]#CCS | 526.7
- fluoro: CC(C)CC#CCF | [CH2]C(C)C + [C]#CCF | 529.6
- methoxycarbonyl: COC(=O)CC#CCC(C)C | [C]#CCC(=O)OC + [CH2]C(C)C | 529.8
- H: CC#CCC(C)C | [C]#CC + [CH2]C(C)C | 522.5
- nitro: CC(C)CC#CC[N+](=O)[O-] | [CH2]C(C)C + [C]#CC[N+](=O)[O-] | 535.5
- cyano: CC(C)CC#CCC#N | [CH2]C(C)C + [C]#CCC#N | 532.4
- tert-butyl: CC(C)CC#CCC(C)(C)C | [CH2]C(C)C + [C]#CCC(C)(C)C | 523.6
- cyclopropyl: CC(C)CC#CCC1CC1 | [CH2]C(C)C + [C]#CCC1CC1 | 525.3
- amino: CC(C)CC#CCN | [CH2]C(C)C + [C]#CCN | 521.8
- formyl: CC(C)CC#CCC=O | [CH2]C(C)C + [C]#CCC=O | 527.5
- acetoxy: CC(=O)OCC#CCC(C)C | [C]#CCOC(C)=O + [CH2]C(C)C | 528.7
- methyl: CCC#CCC(C)C | [C]#CCC + [CH2]C(C)C | 522.6
- carboxy: CC(C)CC#CCC(=O)O | [CH2]C(C)C + [C]#CCC(=O)O | 530.3
- methylsulfonyl: CC(C)CC#CCS(C)(=O)=O | [CH2]C(C)C + [C]#CCS(C)(=O)=O | 535.2
- chloro: CC(C)CC#CCCl | [CH2]C(C)C + [C]#CCCl | 530.0
- phenyl: CC(C)CC#CCc1ccccc1 | [CH2]C(C)C + [C]#CCc1ccccc1 | 524.0
- methoxy: COCC#CCC(C)C | [C]#CCOC + [CH2]C(C)C | 524.4
- bromo: CC(C)CC#CCBr | [CH2]C(C)C + [C]#CCBr | 530.7
- ethynyl: C#CCC#CCC(C)C | [C]#CCC#C + [CH2]C(C)C | 527.2
- benzyl: CC(C)CC#CCCc1ccccc1 | [CH2]C(C)C + [C]#CCCc1ccccc1 | 526.6
- trifluoromethyl: CC(C)CC#CCC(F)(F)F | [CH2]C(C)C + [C]#CCC(F)(F)F | 531.3
- ethyl: CCCC#CCC(C)C | [C]#CCCC + [CH2]C(C)C | 523.1
- isopropyl: CC(C)CC#CCC(C)C | [CH2]C(C)C + [C]#CCC(C)C | 523.8
- dimethylamino: CC(C)CC#CCN(C)C | [CH2]C(C)C + [C]#CCN(C)C | 521.7
- hydroxymethyl: CC(C)CC#CCCO | [CH2]C(C)C + [C]#CCCO | 523.7
- methylthio: CSCC#CCC(C)C | [C]#CCSC + [CH2]C(C)C | 526.2
- vinyl: C=CCC#CCC(C)C | [C]#CCC=C + [CH2]C(C)C | 525.1
- acetyl: CC(=O)CC#CCC(C)C | [C]#CCC(C)=O + [CH2]C(C)C | 527.7